# Bonds broken and formed (calculated, gas phase, 298.15 K, bond dissociation enthalpies in kJ/mol, machine-learned potential, ±2 kJ/mol)

CC(=O)Cc1cc(=O)c2ccccc2o1 + hydrogen, [H][H] → methane, C + O=CCc1cc(=O)c2ccccc2o1
Broken: C-C in CC(=O)Cc1cc(=O)c2ccccc2o1 357.7, H-H in hydrogen, [H][H] 435.4
Formed: C-H in methane, C 438.0, C-H in O=CCc1cc(=O)c2ccccc2o1 374.1
ΔH = 793.1 - 812.1 = -19.0 kJ/mol

hydroxycyclopentane, OC1CCCC1 + ammonia, N → NC1(O)CCCC1 + hydrogen, [H][H]
Broken: C-H in hydroxycyclopentane, OC1CCCC1 392.1, N-H in ammonia, N 448.6
Formed: C-N in NC1(O)CCCC1 367.4, H-H in hydrogen, [H][H] 435.4
ΔH = 840.7 - 802.8 = 37.9 kJ/mol

CC(=O)c1sncc1N + chloromethane, CCl → methylamine, CN + CC(=O)c1sncc1Cl
Broken: N-C in CC(=O)c1sncc1N 462.2, C-Cl in chloromethane, CCl 349.7
Formed: N-C in methylamine, CN 352.4, C-Cl in CC(=O)c1sncc1Cl 404.1
ΔH = 811.9 - 756.5 = 55.4 kJ/mol